Electron affinities of radicals (calculated, gas phase, 298.15 K, from a machine-learned potential, ±2 kJ/mol):

radical,anion,electron affinity (kJ/mol)
[CH2]S(=O)(=O)COCC1CC1,[CH2-]S(=O)(=O)COCC1CC1,222.2
CS(=O)(=O)[CH]OCC1CC1,CS(=O)(=O)[CH-]OCC1CC1,177.1